**Heats of reaction (computed, isolated molecules, 298.15 K, ±0.02 eV)**

reaction	type	heat of reaction (eV)
CCCP(C)(C)=O + C (methane) ⇌ CCC (propane) + CP(C)(C)=O (trimethylphosphine oxide)	exchange of groups with methane	0.067
N#CC=C=C[SiH3] + BrBr (bromine) ⇌ N#CC(Br)C(Br)=C[SiH3]	addition of bromine to the C=C bond	-1.262
NC(CO)C1CC1F + C (methane) ⇌ CCO (ethanol) + NCC1CC1F	exchange of groups with methane	0.338